# Computed isomers (gas phase, 298.15 K)

## C6H10N2O2 (±0.5 kcal/mol)

isomer: enthalpy above the lowest of these (kcal/mol)
N#CCCC(=O)NCCO: 0.0
OCC[C@H](O)n1ccnc1: 12.6
NC[C@H]1C(=O)N[C@@H]1[C@@H]1CO1: 40.4
O=[N+]([O-])C/N=C/CC1CC1: 100.6

## C5H9NO (±0.17 kcal/mol)

C[C@H]1NC(=O)[C@@H]1C: 0.0
C[C@H]1C(=O)N[C@H]1C: 0.8

## C12H21N5OS (±0.8 kcal/mol)

CN(C)c1cnc(NC(=O)N[C@H]2CCCCNC2)s1: 0.0
CS[C@H](OCc1nccc(NN)n1)[C@@H]1CCCNC1: 28.2

## C5H10N4S (±0.5 kcal/mol)

CSc1nc(N(C)C)n[nH]1: 0.0
CSc1nnc(N(C)C)[nH]1: 7.7

## C4H6F4 (±0.4 kcal/mol)

C[C@H](F)CC(F)(F)F: 0.0
FCCCC(F)(F)F: 2.2
C[C@H](CF)C(F)(F)F: 2.8
FC(F)CCC(F)F: 7.0

## C15H20O2 (±0.3 kcal/mol)

C=C[C@H](CO)C[C@@H](C=C)c1ccc(OC)cc1: 0.0
C=C[C@H](CO)C[C@H](C=C)c1ccc(OC)cc1: 1.2

## C7H12O5 (±0.5 kcal/mol)

CC(=O)[C@H](O)[C@H](O)CCC(=O)O: 0.0
CC(=O)OCC(=O)C[C@H](O)CO: 14.3
COCC(=O)C[C@H](O)OC(C)=O: 20.1
COC(CC=O)(CC(=O)O)OC: 27.7

## C6H10O4 (±0.2 kcal/mol)

O=C(O)[C@H](CO)C[C@@H]1CO1: 0.0
O=C(O)[C@H](CO)C[C@H]1CO1: 0.7